# Heats of reaction (computed, isolated molecules, 298.15 K, machine-learned potential, ±3 kJ/mol)

reaction	type	heat of reaction (kJ/mol)	ΔG (kJ/mol)	log10 K
CCS + CN(C)C=C=O = CN(C)C(=C=O)CS + C	reverse of the exchange of groups with methane	-23.1	-14.6	2.6
ON=Cc1ccncn1 + O = O=Cc1ccncn1 + NO	reverse of the oxime formation	61.9	56.2	-9.8
CN=C(CS(C)=O)OC + O = CN=C(CSC)OC + OO	reverse of the oxidation of the sulfur atom with hydrogen peroxide	218.1	210.2	-36.8
Nc1[nH]nnc1Cl + Cl = Nc1cnn[nH]1 + ClCl	reverse of the chlorination of the aromatic ring	113.6	111.5	-19.5
Fc1ncccc1CCCl + Cl = CCc1cccnc1F + ClCl	reverse of the chlorination of a saturated carbon	119.6	116.7	-20.4
C#N + CC1CC(C#N)CO1 = N#CC1COC(C#N)C1 + C	reverse of the exchange of groups with methane	-9.3	-9.3	1.6